Computed conformers (isolated molecules, atoms numbered as in the SMILES, hydrogens last, ±0.4 kJ/mol):

NCS[C@]1(C(F)(F)F)c2cnoc2[C@]1(OC(F)(F)F)C(N)=O:

{"conformer": "1", "shape": "H23-N1-C2-S3 -64°; N1-C2-S3-C4 -72°; C2-S3-C4-C5 140°; S3-C4-C5-F6 178°; C13-C14-O15-C16 -40°", "energy_above_the_lowest_kj_per_mol": 0.0}
{"conformer": "2", "shape": "H23-N1-C2-S3 -58°; N1-C2-S3-C4 -135°; C2-S3-C4-C5 -63°; S3-C4-C5-F6 -56°; C13-C14-O15-C16 -55°", "energy_above_the_lowest_kj_per_mol": 7.6}
{"conformer": "3", "shape": "H23-N1-C2-S3 -61°; N1-C2-S3-C4 -180°; C2-S3-C4-C5 97°; S3-C4-C5-F6 -178°; C13-C14-O15-C16 -44°", "energy_above_the_lowest_kj_per_mol": 10.9}
{"conformer": "4", "shape": "H23-N1-C2-S3 106°; N1-C2-S3-C4 -61°; C2-S3-C4-C5 -42°; S3-C4-C5-F6 68°; C13-C14-O15-C16 -52°; hydrogen bond N21-H···N1 2.03 Å", "energy_above_the_lowest_kj_per_mol": 14.1}

NCS[C@]1(C(F)(F)F)c2cnoc2[C@@]1(OC(F)(F)F)C(N)=O:

{"conformer": "1", "shape": "H23-N1-C2-S3 -176°; N1-C2-S3-C4 -54°; C2-S3-C4-C5 -57°; S3-C4-C5-F6 -60°; C13-C14-O15-C16 51°; hydrogen bond N21-H···N1 2.12 Å", "energy_above_the_lowest_kj_per_mol": 0.0}
{"conformer": "2", "shape": "H23-N1-C2-S3 -54°; N1-C2-S3-C4 -55°; C2-S3-C4-C5 -57°; S3-C4-C5-F6 -178°; C13-C14-O15-C16 52°", "energy_above_the_lowest_kj_per_mol": 1.4}
{"conformer": "3", "shape": "H23-N1-C2-S3 -65°; N1-C2-S3-C4 -155°; C2-S3-C4-C5 -64°; S3-C4-C5-F6 -178°; C13-C14-O15-C16 42°", "energy_above_the_lowest_kj_per_mol": 12.6}
{"conformer": "4", "shape": "H23-N1-C2-S3 -64°; N1-C2-S3-C4 -127°; C2-S3-C4-C5 -71°; S3-C4-C5-F6 -62°; C13-C14-O15-C16 43°", "energy_above_the_lowest_kj_per_mol": 12.7}
{"conformer": "5", "shape": "H23-N1-C2-S3 65°; N1-C2-S3-C4 58°; C2-S3-C4-C5 68°; S3-C4-C5-F6 173°; C13-C14-O15-C16 45°", "energy_above_the_lowest_kj_per_mol": 15.9}

NCS[C@]1(/N=C/c2ccoc2)CC[C@@H]2CCC[C@H]21:

{"conformer": "1", "shape": "H19-N1-C2-S3 57°; N1-C2-S3-C4 66°; C2-S3-C4-N5 -81°; S3-C4-N5-C6 -17°; N5-C6-C7-C8 0°", "energy_above_the_lowest_kj_per_mol": 0.0}
{"conformer": "2", "shape": "H19-N1-C2-S3 59°; N1-C2-S3-C4 -94°; C2-S3-C4-N5 -72°; S3-C4-N5-C6 -8°; N5-C6-C7-C8 0°", "energy_above_the_lowest_kj_per_mol": 1.2}
{"conformer": "3", "shape": "H19-N1-C2-S3 60°; N1-C2-S3-C4 85°; C2-S3-C4-N5 -44°; S3-C4-N5-C6 -133°; N5-C6-C7-C8 1°", "energy_above_the_lowest_kj_per_mol": 3.5}
{"conformer": "4", "shape": "H19-N1-C2-S3 -58°; N1-C2-S3-C4 171°; C2-S3-C4-N5 -71°; S3-C4-N5-C6 -11°; N5-C6-C7-C8 -1°", "energy_above_the_lowest_kj_per_mol": 4.2}
{"conformer": "5", "shape": "H19-N1-C2-S3 -62°; N1-C2-S3-C4 -86°; C2-S3-C4-N5 54°; S3-C4-N5-C6 -135°; N5-C6-C7-C8 1°", "energy_above_the_lowest_kj_per_mol": 9.9}

NCS[C@]1(/N=C\c2ccoc2)CC[C@H]2CCC[C@H]21:

{"conformer": "1", "shape": "H19-N1-C2-S3 -59°; N1-C2-S3-C4 -65°; C2-S3-C4-N5 64°; S3-C4-N5-C6 81°; N5-C6-C7-C8 145°", "energy_above_the_lowest_kj_per_mol": 0.0}
{"conformer": "2", "shape": "H19-N1-C2-S3 57°; N1-C2-S3-C4 -165°; C2-S3-C4-N5 56°; S3-C4-N5-C6 75°; N5-C6-C7-C8 151°", "energy_above_the_lowest_kj_per_mol": 4.7}
{"conformer": "3", "shape": "H19-N1-C2-S3 -59°; N1-C2-S3-C4 98°; C2-S3-C4-N5 61°; S3-C4-N5-C6 79°; N5-C6-C7-C8 -33°", "energy_above_the_lowest_kj_per_mol": 7.8}
{"conformer": "4", "shape": "H19-N1-C2-S3 61°; N1-C2-S3-C4 170°; C2-S3-C4-N5 -56°; S3-C4-N5-C6 -62°; N5-C6-C7-C8 2°", "energy_above_the_lowest_kj_per_mol": 12.3}
{"conformer": "5", "shape": "H19-N1-C2-S3 63°; N1-C2-S3-C4 -64°; C2-S3-C4-N5 69°; S3-C4-N5-C6 46°; N5-C6-C7-C8 11°", "energy_above_the_lowest_kj_per_mol": 13.1}

NCSC1CCCC1:

{"conformer": "1", "shape": "H9-N1-C2-S3 57°; N1-C2-S3-C4 -86°; C2-S3-C4-C5 -180°", "energy_above_the_lowest_kj_per_mol": 0.0}
{"conformer": "2", "shape": "H9-N1-C2-S3 -177°; N1-C2-S3-C4 65°; C2-S3-C4-C5 -171°", "energy_above_the_lowest_kj_per_mol": 2.0}
{"conformer": "3", "shape": "H9-N1-C2-S3 -61°; N1-C2-S3-C4 -176°; C2-S3-C4-C5 -65°", "energy_above_the_lowest_kj_per_mol": 2.6}
{"conformer": "4", "shape": "H9-N1-C2-S3 -60°; N1-C2-S3-C4 -67°; C2-S3-C4-C5 82°", "energy_above_the_lowest_kj_per_mol": 4.3}
{"conformer": "5", "shape": "H9-N1-C2-S3 59°; N1-C2-S3-C4 -177°; C2-S3-C4-C5 -55°", "energy_above_the_lowest_kj_per_mol": 6.4}

NCSc1cc(N)c(N)nc1S(N)(=O)=O:

{"conformer": "1", "shape": "H16-N1-C2-S3 -49°; N1-C2-S3-C4 -61°; C2-S3-C4-C5 -74°; C5-C6-N7-H21 138°; C6-C8-N9-H23 -40°", "energy_above_the_lowest_kj_per_mol": 0.0}
{"conformer": "2", "shape": "H16-N1-C2-S3 68°; N1-C2-S3-C4 -57°; C2-S3-C4-C5 -79°; C5-C6-N7-H21 -13°; C6-C8-N9-H23 172°; hydrogen bond N1-H···O14 2.27 Å", "energy_above_the_lowest_kj_per_mol": 0.0}
{"conformer": "3", "shape": "H16-N1-C2-S3 -58°; N1-C2-S3-C4 -177°; C2-S3-C4-C5 -91°; C5-C6-N7-H21 139°; C6-C8-N9-H23 -171°", "energy_above_the_lowest_kj_per_mol": 9.7}
{"conformer": "4", "shape": "H16-N1-C2-S3 82°; N1-C2-S3-C4 -136°; C2-S3-C4-C5 -98°; C5-C6-N7-H21 13°; C6-C8-N9-H23 -42°; hydrogen bond N1-H···O15 2.24 Å", "energy_above_the_lowest_kj_per_mol": 13.1}
{"conformer": "5", "shape": "H16-N1-C2-S3 -65°; N1-C2-S3-C4 -110°; C2-S3-C4-C5 -86°; C5-C6-N7-H21 -12°; C6-C8-N9-H23 41°; hydrogen bond N1-H···O15 2.11 Å", "energy_above_the_lowest_kj_per_mol": 15.2}